# Enthalpies of homolysis, calculated (isolated molecules, 298.15 K, some bonds left out, ±2 kJ/mol)

## COCO[SiH2]c1ccc(N)cc1

bond  radicals formed                                   enthalpy of homolysis (kJ/mol)
C-O   [CH3] (methyl radical) + Nc1ccc([SiH2]OC[O])cc1   346.2
C-O   C[O] (methoxy radical) + [CH2]O[SiH2]c1ccc(N)cc1  377.1
N-H   COCO[SiH2]c1ccc([NH])cc1 + [H] (hydrogen atom)    384.5
Si-H  COCO[SiH]c1ccc(N)cc1 + [H] (hydrogen atom)        392.5
C-H   CO[CH]O[SiH2]c1ccc(N)cc1 + [H] (hydrogen atom)    405.0
C-H   [CH2]OCO[SiH2]c1ccc(N)cc1 + [H] (hydrogen atom)   409.1
C-O   [CH2]OC + Nc1ccc([SiH2][O])cc1                    416.4
C-N   COCO[SiH2]c1cc[c]cc1 + [NH2] (amino radical)      438.7
C-Si  COCO[SiH2] + Nc1cc[c]cc1                          438.9
C-H   COCO[SiH2]c1[c]cc(N)cc1 + [H] (hydrogen atom)     465.9
C-H   COCO[SiH2]c1c[c]c(N)cc1 + [H] (hydrogen atom)     472.4
O-Si  COC[O] + Nc1ccc([SiH2])cc1                        475.7

## O=C(O)CC(=O)CB(O)O

bond  radicals formed                              enthalpy of homolysis (kJ/mol)
C-C   [CH2]C(=O)O + O=[C]CB(O)O                    331.8
C-C   O=[C]O + [CH2]C(=O)CB(O)O                    354.3
C-C   O=[C]CC(=O)O + [CH2]B(O)O                    357.7
C-H   O=C(O)CC(=O)[CH]B(O)O + [H] (hydrogen atom)  387.8
C-H   O=C(O)[CH]C(=O)CB(O)O + [H] (hydrogen atom)  392.3
C-B   [CH2]C(=O)CC(=O)O + O[B]O                    429.4
C-O   O=[C]CC(=O)CB(O)O + [OH] (hydroxyl radical)  456.2
O-H   [O]C(=O)CC(=O)CB(O)O + [H] (hydrogen atom)   464.9
O-H   [O]B(O)CC(=O)CC(=O)O + [H] (hydrogen atom)   489.5
B-O   O=C(O)CC(=O)C[B]O + [OH] (hydroxyl radical)  632.8

## CS(=O)(=O)C(O)C(=O)OCC(F)(F)F

bond  radicals formed                                          enthalpy of homolysis (kJ/mol)
C-S   C[S](=O)=O + O=C([CH]O)OCC(F)(F)F                        217.4
C-S   [CH3] (methyl radical) + O=C(OCC(F)(F)F)C(O)[S](=O)=O    299.6
C-C   CS(=O)(=O)[CH]O + O=[C]OCC(F)(F)F                        353.5
C-H   CS(=O)(=O)[C](O)C(=O)OCC(F)(F)F + [H] (hydrogen atom)    378.7
C-O   CS(=O)(=O)C(O)C([O])=O + [CH2]C(F)(F)F                   382.1
C-O   CS(=O)(=O)[CH]C(=O)OCC(F)(F)F + [OH] (hydroxyl radical)  390.6
C-C   [CH2]OC(=O)C(O)S(C)(=O)=O + F[C](F)F                     402.3
C-O   CS(=O)(=O)C(O)[C]=O + [O]CC(F)(F)F                       423.7
C-H   CS(=O)(=O)C(O)C(=O)O[CH]C(F)(F)F + [H] (hydrogen atom)   425.3
C-H   [CH2]S(=O)(=O)C(O)C(=O)OCC(F)(F)F + [H] (hydrogen atom)  438.7
C-F   CS(=O)(=O)C(O)C(=O)OC[C](F)F + [F] (fluorine atom)       528.6

## FC(F)C1NC1C(F)F

bond  radicals formed                          enthalpy of homolysis (kJ/mol)
N-H   FC(F)C1[N]C1C(F)F + [H] (hydrogen atom)  412.6
C-C   F[CH]F + FC(F)C1[CH]N1                   416.4
C-H   F[C](F)C1NC1C(F)F + [H] (hydrogen atom)  421.9
C-H   FC(F)[C]1NC1C(F)F + [H] (hydrogen atom)  440.5
C-F   [F] (fluorine atom) + F[CH]C1NC1C(F)F    492.8